# Bonds broken and formed (calculated, gas phase, 298.15 K, bond dissociation enthalpies in kcal/mol, machine-learned potential, ±0.5 kcal/mol)

CCc1cc(C(=O)O)[nH]n1 + [H][H] → CCc1cc(C=O)[nH]n1 + O: ΔH 3.8 kcal/mol
  broken: C-O in CCc1cc(C(=O)O)[nH]n1 110.4, H-H in [H][H] 104.1
  formed: C-H in CCc1cc(C=O)[nH]n1 92.1, O-H in O 118.6

C=CCOC(=O)C(O)O + [H][H] → OCO + C=CCOC=O: ΔH -3.3 kcal/mol
  broken: C-C in C=CCOC(=O)C(O)O 89.9, H-H in [H][H] 104.1
  formed: C-H in OCO 98.3, C-H in C=CCOC=O 99.0

CSCC(N)Cc1ccccc1 + Cl → CSCC(N)C(Cl)c1ccccc1 + [H][H]: ΔH 14.3 kcal/mol
  broken: C-H in CSCC(N)Cc1ccccc1 88.6, Cl-H in Cl 103.0
  formed: C-Cl in CSCC(N)C(Cl)c1ccccc1 73.2, H-H in [H][H] 104.1

CC(=O)CCC(C)C(=O)O + Br → CC(=O)CC(Br)C(C)C(=O)O + [H][H]: ΔH 13.1 kcal/mol
  broken: C-H in CC(=O)CCC(C)C(=O)O 100.3, Br-H in Br 87.2
  formed: C-Br in CC(=O)CC(Br)C(C)C(=O)O 70.3, H-H in [H][H] 104.1